# Vibrations, calculated (isolated molecules, harmonic)

## O=C(CCC[C@@H](Cl)[C@H]1CC[C@H]1CCO)c1nnn[nH]1, C12H19ClN4O2

Harmonic vibrations (cm^-1): 12, 21, 30, 52, 60, 78, 98, 109, 129, 133, 152, 164, 184, 189, 229, 255, 273, 284, 326, 356, 370, 388, 459, 493, 509, 579, 611, 636, 675, 692, 712, 744, 755, 777, 789, 818, 868, 893, 902, 951, 965, 978, 986, 1001, 1008, 1033, 1048, 1062, 1068, 1085, 1094, 1096, 1100, 1104, 1131, 1154, 1188, 1200, 1216, 1227, 1229, 1244, 1248, 1262, 1272, 1275, 1286, 1297, 1308, 1330, 1341, 1342, 1366, 1381, 1385, 1400, 1415, 1423, 1431, 1460, 1472, 1479, 1484, 1494, 1507, 1511, 1524, 1562, 1748, 3010, 3014, 3016, 3050, 3054, 3056, 3066, 3068, 3072, 3073, 3079, 3096, 3102, 3111, 3116, 3129, 3130, 3648, 3843
Zero-point energy: 198.3 kcal/mol
Entropy at 298.15 K (vibrations below 60 cm^-1 counted as 60): 606.9 J/(mol K)
Rotational constants (GHz): 0.523, 0.174, 0.145

## O=C(CCCO)c1cccnn1, C8H10N2O2

Harmonic vibrations (cm^-1): 43, 58, 116, 140, 172, 199, 240, 323, 374, 376, 422, 480, 498, 591, 616, 640, 726, 763, 771, 798, 845, 876, 976, 981, 996, 1026, 1034, 1068, 1080, 1096, 1115, 1119, 1176, 1191, 1206, 1224, 1297, 1309, 1370, 1383, 1412, 1423, 1450, 1470, 1482, 1493, 1515, 1600, 1624, 1749, 2993, 3044, 3075, 3091, 3101, 3137, 3198, 3213, 3226, 3708
Zero-point energy: 111.1 kcal/mol
Entropy at 298.15 K (vibrations below 60 cm^-1 counted as 60): 429.0 J/(mol K)
Rotational constants (GHz): 1.497, 0.743, 0.541

## O=C(CCO)[C@@H]1O[C@@H](C(F)(F)F)C[C@@H](C(F)(F)F)N1C(F)F, C10H11F8NO3

Harmonic vibrations (cm^-1): 30, 42, 53, 60, 67, 80, 86, 99, 116, 121, 147, 167, 195, 211, 221, 247, 270, 295, 301, 314, 328, 351, 368, 410, 452, 468, 500, 510, 528, 559, 569, 580, 605, 643, 669, 683, 698, 730, 759, 816, 857, 877, 913, 950, 964, 998, 1012, 1031, 1064, 1086, 1096, 1104, 1114, 1126, 1164, 1175, 1189, 1205, 1207, 1232, 1234, 1253, 1260, 1279, 1313, 1319, 1325, 1338, 1372, 1374, 1382, 1392, 1393, 1412, 1434, 1458, 1465, 1472, 1479, 1498, 1531, 1780, 3043, 3047, 3057, 3070, 3080, 3104, 3113, 3141, 3146, 3178, 3822
Zero-point energy: 144.8 kcal/mol
Entropy at 298.15 K (vibrations below 60 cm^-1 counted as 60): 627.1 J/(mol K)
Rotational constants (GHz): 0.339, 0.235, 0.207

## O=C(CCO)Nc1ccncn1, C7H9N3O2

Harmonic vibrations (cm^-1): 27, 63, 72, 112, 179, 230, 268, 284, 372, 383, 438, 535, 541, 576, 624, 651, 680, 716, 793, 866, 872, 912, 922, 988, 998, 1011, 1025, 1076, 1091, 1108, 1177, 1194, 1219, 1231, 1270, 1315, 1344, 1394, 1404, 1424, 1438, 1455, 1490, 1512, 1552, 1620, 1636, 1754, 3031, 3039, 3089, 3112, 3185, 3193, 3267, 3610, 3797
Zero-point energy: 104.6 kcal/mol
Entropy at 298.15 K (vibrations below 60 cm^-1 counted as 60): 432.1 J/(mol K)
Rotational constants (GHz): 3.258, 0.419, 0.379